# Conformers (calculated, gas phase, atoms numbered as in the SMILES, hydrogens last, from a machine-learned potential, ±0.1 kcal/mol)

## C=C[C@@](O)(c1ccc2c(c1)CCS2)S(=O)(=O)[C@H]1CCSC1

conformer	shape	relative energy (kcal/mol)
1	C1-C2-C3-O4 -4°; C2-C3-O4-H25 -67°; C2-C3-C5-C6 53°; C2-C3-S14-O15 -49°; C3-S14-C17-C18 178°; hydrogen bond O4-H···O16 2.21 Å	0.00
2	C1-C2-C3-O4 117°; C2-C3-O4-H25 -61°; C2-C3-C5-C6 -127°; C2-C3-S14-O15 -58°; C3-S14-C17-C18 176°	2.11
3	C1-C2-C3-O4 114°; C2-C3-O4-H25 -62°; C2-C3-C5-C6 54°; C2-C3-S14-O15 -57°; C3-S14-C17-C18 175°	2.23
4	C1-C2-C3-O4 -7°; C2-C3-O4-H25 -65°; C2-C3-C5-C6 48°; C2-C3-S14-O15 -53°; C3-S14-C17-C18 -53°; hydrogen bond O4-H···O16 2.23 Å	2.33
5	C1-C2-C3-O4 -1°; C2-C3-O4-H25 -165°; C2-C3-C5-C6 53°; C2-C3-S14-O15 164°; C3-S14-C17-C18 67°; hydrogen bond O4-H···O15 2.22 Å	2.56

## C=C[C@@](O)(c1cccnc1)c1cnncn1

conformer	shape	relative energy (kcal/mol)
1	C1-C2-C3-O4 -4°; C2-C3-O4-H20 -96°; C2-C3-C5-C6 -175°; C2-C3-C11-C12 -72°; hydrogen bond O4-H···N16 2.00 Å	0.00
2	C1-C2-C3-O4 -131°; C2-C3-O4-H20 -152°; C2-C3-C5-C6 -90°; C2-C3-C11-C12 -34°; hydrogen bond O4-H···N16 2.07 Å	0.23
3	C1-C2-C3-O4 124°; C2-C3-O4-H20 -91°; C2-C3-C5-C6 29°; C2-C3-C11-C12 -81°; hydrogen bond O4-H···N16 2.04 Å	0.33
4	C1-C2-C3-O4 -128°; C2-C3-O4-H20 -152°; C2-C3-C5-C6 86°; C2-C3-C11-C12 -35°; hydrogen bond O4-H···N16 2.08 Å	0.65
5	C1-C2-C3-O4 -1°; C2-C3-O4-H20 66°; C2-C3-C5-C6 -159°; C2-C3-C11-C12 120°	1.47

## C=C[C@@H](O)[C@@H](C)OC(=O)c1c[nH]c([C@@](C)(O)O[C@@H]2C[C@@H]2C(=O)O)n1

conformer	shape	relative energy (kcal/mol)
1	C1-C2-C3-O4 5°; C2-C3-O4-H29 63°; C2-C3-C5-C6 176°; C3-C5-O7-C8 106°; C5-O7-C8-O9 0°; hydrogen bond O16-H···N24 2.10 Å; hydrogen bond O23-H···O9 1.95 Å	0.00
2	C1-C2-C3-O4 129°; C2-C3-O4-H29 -53°; C2-C3-C5-C6 -53°; C3-C5-O7-C8 153°; C5-O7-C8-O9 1°; hydrogen bond O16-H···O22 1.91 Å	0.70
3	C1-C2-C3-O4 -4°; C2-C3-O4-H29 -67°; C2-C3-C5-C6 -61°; C3-C5-O7-C8 82°; C5-O7-C8-O9 -1°; hydrogen bond N12-H···O22 2.01 Å	1.76
4	C1-C2-C3-O4 1°; C2-C3-O4-H29 71°; C2-C3-C5-C6 175°; C3-C5-O7-C8 103°; C5-O7-C8-O9 9°; hydrogen bond O16-H···N24 2.09 Å	2.15
5	C1-C2-C3-O4 1°; C2-C3-O4-H29 71°; C2-C3-C5-C6 174°; C3-C5-O7-C8 105°; C5-O7-C8-O9 9°; hydrogen bond N12-H···O22 2.09 Å	3.22

## C=C[C@@H](O)[C@@H](C)OC(=O)c1c[nH]c([C@@](C)(O)O[C@H]2C[C@@H]2C(=O)O)n1

conformer	shape	relative energy (kcal/mol)
1	C1-C2-C3-O4 -8°; C2-C3-O4-H29 102°; C2-C3-C5-C6 60°; C3-C5-O7-C8 90°; C5-O7-C8-O9 -4°; hydrogen bond O4-H···O9 1.99 Å; hydrogen bond O16-H···N24 2.16 Å	0.00
2	C1-C2-C3-O4 -7°; C2-C3-O4-H29 94°; C2-C3-C5-C6 62°; C3-C5-O7-C8 90°; C5-O7-C8-O9 -2°; hydrogen bond O4-H···O9 2.05 Å; hydrogen bond O16-H···N24 2.14 Å	1.18
3	C1-C2-C3-O4 -8°; C2-C3-O4-H29 171°; C2-C3-C5-C6 61°; C3-C5-O7-C8 156°; C5-O7-C8-O9 -1°; hydrogen bond O16-H···N24 2.10 Å	1.19
4	C1-C2-C3-O4 4°; C2-C3-O4-H29 -163°; C2-C3-C5-C6 -54°; C3-C5-O7-C8 83°; C5-O7-C8-O9 1°	2.48
5	C1-C2-C3-O4 -114°; C2-C3-O4-H29 175°; C2-C3-C5-C6 71°; C3-C5-O7-C8 156°; C5-O7-C8-O9 -1°; hydrogen bond O16-H···N24 2.13 Å	3.52

## C=C[C@@H](O)[C@@H](C)OC(=O)c1c[nH]c([C@](C)(O)O[C@@H]2C[C@@H]2C(=O)O)n1

conformer	shape	relative energy (kcal/mol)
1	C1-C2-C3-O4 3°; C2-C3-O4-H29 -162°; C2-C3-C5-C6 -53°; C3-C5-O7-C8 83°; C5-O7-C8-O9 0°; hydrogen bond N12-H···O22 2.05 Å; hydrogen bond O16-H···N24 2.22 Å	0.00
2	C1-C2-C3-O4 5°; C2-C3-O4-H29 -162°; C2-C3-C5-C6 -53°; C3-C5-O7-C8 82°; C5-O7-C8-O9 1°; hydrogen bond O16-H···N24 2.09 Å	2.32
3	C1-C2-C3-O4 130°; C2-C3-O4-H29 -53°; C2-C3-C5-C6 -53°; C3-C5-O7-C8 155°; C5-O7-C8-O9 1°; hydrogen bond O16-H···N24 2.09 Å	2.44
4	C1-C2-C3-O4 120°; C2-C3-O4-H29 -44°; C2-C3-C5-C6 -173°; C3-C5-O7-C8 152°; C5-O7-C8-O9 3°; hydrogen bond N12-H···O22 1.96 Å	3.23
5	C1-C2-C3-O4 -3°; C2-C3-O4-H29 -65°; C2-C3-C5-C6 -59°; C3-C5-O7-C8 85°; C5-O7-C8-O9 -1°; hydrogen bond O16-H···N24 2.07 Å; hydrogen bond O23-H···O17 1.81 Å	6.55

## C=C[C@@H](O)[C@@H](C)OC(=O)c1c[nH]c([C@](C)(O)O[C@@H]2C[C@H]2C(=O)O)n1

conformer	shape	relative energy (kcal/mol)
1	C1-C2-C3-O4 126°; C2-C3-O4-H29 168°; C2-C3-C5-C6 66°; C3-C5-O7-C8 156°; C5-O7-C8-O9 -1°; hydrogen bond O23-H···N24 2.09 Å	0.00
2	C1-C2-C3-O4 2°; C2-C3-O4-H29 69°; C2-C3-C5-C6 175°; C3-C5-O7-C8 104°; C5-O7-C8-O9 7°; hydrogen bond O16-H···N24 2.14 Å	0.33
3	C1-C2-C3-O4 -11°; C2-C3-O4-H29 108°; C2-C3-C5-C6 57°; C3-C5-O7-C8 90°; C5-O7-C8-O9 -5°; hydrogen bond O4-H···O9 1.96 Å; hydrogen bond O16-H···N24 2.12 Å	1.10
4	C1-C2-C3-O4 8°; C2-C3-O4-H29 49°; C2-C3-C5-C6 -61°; C3-C5-O7-C8 153°; C5-O7-C8-O9 -1°; hydrogen bond O16-H···N24 2.15 Å	1.42
5	C1-C2-C3-O4 -4°; C2-C3-O4-H29 -63°; C2-C3-C5-C6 -59°; C3-C5-O7-C8 86°; C5-O7-C8-O9 1°	1.90